# Bond lengths and angles of Cc1nc(C#N)oc1NC(C)C, calculated (isolated molecules, atoms numbered as in the SMILES, hydrogens last)

| bond | length (Å) |
| --- | --- |
| C1-C2 | 1.484 |
| C2:N3 | 1.389 |
| N3:C4 | 1.294 |
| C4-C5 | 1.426 |
| C5#N6 | 1.157 |
| C4:O7 | 1.345 |
| O7:C8 | 1.388 |
| C8-N9 | 1.382 |
| N9-C10 | 1.478 |
| C10-C11 | 1.517 |
| C10-C12 | 1.516 |
| C8:C2 | 1.357 |

| angle | value (degrees) |
| --- | --- |
| C1-C2-N3 | 122.3 |
| C1-C2-C8 | 128.6 |
| N3-C2-C8 | 109.1 |
| C2-N3-C4 | 104.1 |
| N3-C4-C5 | 126.9 |
| N3-C4-O7 | 115.6 |
| C5-C4-O7 | 117.5 |
| C4-C5-N6 | 179.5 |
| C4-O7-C8 | 103.5 |
| O7-C8-N9 | 119.5 |
| O7-C8-C2 | 107.7 |
| N9-C8-C2 | 132.8 |
| C8-N9-C10 | 116.0 |
| N9-C10-C11 | 109.4 |